**Geometry, calculated (isolated molecules, Å, at the energy minimum)**

21
C5H10N2O3S
O -3.226 0.630 0.864
H -1.531 0.434 -1.372
H -3.054 -0.413 -1.753
H 1.807 -0.969 0.658
H -1.271 -0.748 2.382
H -0.428 -1.465 0.994
N 3.114 1.522 -0.670
C -0.984 -0.598 1.340
C -0.260 0.707 1.174
C -2.114 -0.470 -1.210
C 1.523 -0.207 -0.071
H -1.567 -1.363 -1.498
O -3.178 -1.852 0.718
N 0.833 0.908 0.559
C 2.805 0.214 -0.773
H 0.905 -0.696 -0.828
H -0.747 1.570 1.619
H 3.956 1.854 -1.100
O 3.472 -0.609 -1.371
H 2.504 2.132 -0.156
S -2.558 -0.582 0.495

Structure: CS(=O)(=O)C/C=N\CC(N)=O

28
C8H15NOS3
H 2.608 -2.274 0.394
C -0.661 1.150 2.414
H -0.705 1.000 -0.239
C 0.199 0.508 0.140
H 0.728 -0.432 2.014
H 2.223 1.106 0.589
H -0.943 0.777 3.396
H -1.248 -2.800 -0.999
O 2.020 -1.521 0.479
H -2.736 -2.995 -1.949
H 1.754 3.517 0.974
S -1.362 -1.352 1.520
C -1.721 -2.605 -1.959
H 1.551 1.857 -0.857
H -0.023 0.606 -2.590
H 0.064 3.277 0.529
C -0.083 -0.426 -2.240
C 1.324 1.558 0.170
S -1.847 -0.834 -2.253
N 1.408 -1.484 -0.785
S 0.597 2.415 2.698
H -1.160 -3.081 -2.760
C 0.940 2.794 0.968
C -0.151 0.006 1.547
C 0.550 -0.542 -0.885
H -2.221 -0.765 0.673
H -1.545 1.605 1.960
H 0.440 -1.066 -2.948

Structure: CSC/C(=N/O)[C@@H]1CCSC[C@H]1S

28
C8H15NOS3
C -0.502 -0.089 1.622
H -0.021 1.311 0.085
O -0.022 -2.607 -1.692
H -1.027 0.597 3.596
H 0.749 -0.801 -2.842
S 1.269 1.072 3.425
H -0.754 1.897 2.435
S -0.895 0.959 -2.709
H 2.200 -0.500 1.139
C 1.834 0.471 0.799
H -0.194 -3.482 -1.340
H -2.215 -1.344 0.556
H 3.141 1.595 2.104
C 0.255 -0.594 -0.762
N -0.008 -1.821 -0.523
H -0.186 -1.069 1.975
H 1.727 2.495 1.553
C 2.079 1.513 1.877
C -0.401 0.916 2.764
H -1.819 -1.114 -3.518
C 0.348 0.336 0.422
H -3.041 0.140 -3.212
C -2.140 -0.335 -2.831
H 2.405 0.742 -0.093
S -2.283 -0.187 1.221
C 0.510 -0.023 -2.124
H 1.340 0.683 -2.077
H -2.349 -0.761 -1.852

Structure: CSC/C(=N\O)[C@@H]1CCSC[C@H]1S